Conformers, computed (gas phase, atoms numbered as in the SMILES, hydrogens last, ±0.4 kJ/mol):

**CC(C)(C)N1[C@](F)(C#N)C[C@]1(C)[C@@H](O)C1CCCCC1**

conformer	shape	energy above the lowest (kJ/mol)
1	C1-C2-N5-C6 170°; C10-C11-C13-O14 -54°; C11-C13-O14-H36 -38°; C11-C13-C15-C16 -137°; C13 on C15 equatorial; hydrogen bond O14-H···N5 2.13 Å	0.0
2	C1-C2-N5-C6 48°; C10-C11-C13-O14 178°; C11-C13-O14-H36 -177°; C11-C13-C15-C16 -78°; C13 on C15 equatorial	13.7
3	C1-C2-N5-C6 50°; C10-C11-C13-O14 -45°; C11-C13-O14-H36 -45°; C11-C13-C15-C16 -61°; hydrogen bond O14-H···N5 2.27 Å	18.3

**CC(C)(C)N1[C@](F)(C#N)C[C@@]1(C)[C@H](O)C1CCCCC1**

conformer	shape	energy above the lowest (kJ/mol)
1	C1-C2-N5-C6 158°; C10-C11-C13-O14 40°; C11-C13-O14-H36 166°; C11-C13-C15-C16 -176°; C13 on C15 equatorial	0.0
2	C1-C2-N5-C6 -163°; C10-C11-C13-O14 45°; C11-C13-O14-H36 42°; C11-C13-C15-C16 61°; hydrogen bond O14-H···N5 2.25 Å	7.7
3	C1-C2-N5-C6 -48°; C10-C11-C13-O14 61°; C11-C13-O14-H36 26°; C11-C13-C15-C16 173°; hydrogen bond O14-H···N5 2.00 Å	13.9
4	C1-C2-N5-C6 -166°; C10-C11-C13-O14 60°; C11-C13-O14-H36 28°; C11-C13-C15-C16 172°; hydrogen bond O14-H···N5 2.00 Å	15.9
5	C1-C2-N5-C6 74°; C10-C11-C13-O14 47°; C11-C13-O14-H36 39°; C11-C13-C15-C16 -86°; hydrogen bond O14-H···N5 2.19 Å	15.9

**CC(C)(C)N1[C@](F)(C#N)C[C@@]1(C)[C@@H](O)C1CCCCC1**

conformer	shape	energy above the lowest (kJ/mol)
1	C1-C2-N5-C6 -44°; C10-C11-C13-O14 -58°; C11-C13-O14-H36 -80°; C11-C13-C15-C16 -83°; C13 on C15 equatorial	0.0
2	C1-C2-N5-C6 -166°; C10-C11-C13-O14 -73°; C11-C13-O14-H36 -179°; C11-C13-C15-C16 -156°; C13 on C15 equatorial	1.0
3	C1-C2-N5-C6 -161°; C10-C11-C13-O14 160°; C11-C13-O14-H36 -70°; C11-C13-C15-C16 50°; C13 on C15 equatorial	11.1
4	C1-C2-N5-C6 -80°; C10-C11-C13-O14 169°; C11-C13-O14-H36 86°; C11-C13-C15-C16 67°; C13 on C15 equatorial	11.9